# Calculated conformers (isolated molecules, atoms numbered as in the SMILES, hydrogens last, ±0.1 kcal/mol)

## COc1nnc([C@@H](O)CS[C@@H]2C[C@@H](CN)CN2)n1CCO

| conformer | shape | energy above the lowest (kcal/mol) |
| --- | --- | --- |
| 1 | C1-O2-C3-N4 3°; N5-C6-C7-O8 144°; C6-C7-O8-H26 145°; C6-C7-C9-S10 -71°; C7-C9-S10-C11 -95°; hydrogen bond O8-H···N17 1.81 Å | 0.00 |
| 2 | C1-O2-C3-N4 1°; N5-C6-C7-O8 138°; C6-C7-O8-H26 -160°; C6-C7-C9-S10 -170°; C7-C9-S10-C11 -46°; hydrogen bond O8-H···N17 1.87 Å; hydrogen bond N17-H···N15 2.29 Å | 0.06 |
| 3 | C1-O2-C3-N4 8°; N5-C6-C7-O8 155°; C6-C7-O8-H26 -43°; C6-C7-C9-S10 -64°; C7-C9-S10-C11 135°; hydrogen bond O8-H···O21 1.92 Å | 0.31 |
| 4 | C1-O2-C3-N4 0°; N5-C6-C7-O8 -155°; C6-C7-O8-H26 163°; C6-C7-C9-S10 -176°; C7-C9-S10-C11 -79°; hydrogen bond O21-H···O8 2.02 Å | 0.84 |
| 5 | C1-O2-C3-N4 3°; N5-C6-C7-O8 -134°; C6-C7-O8-H26 178°; C6-C7-C9-S10 172°; C7-C9-S10-C11 -90° | 3.07 |

## COc1nnc([C@@H](O)CS[C@H]2C[C@@H](CN)CN2)n1CCO

| conformer | shape | energy above the lowest (kcal/mol) |
| --- | --- | --- |
| 1 | C1-O2-C3-N4 -1°; N5-C6-C7-O8 -165°; C6-C7-O8-H26 56°; C6-C7-C9-S10 -76°; C7-C9-S10-C11 84°; hydrogen bond O8-H···O21 1.88 Å; hydrogen bond O21-H···N17 1.80 Å | 0.00 |
| 2 | C1-O2-C3-N4 0°; N5-C6-C7-O8 -117°; C6-C7-O8-H26 -174°; C6-C7-C9-S10 166°; C7-C9-S10-C11 70°; hydrogen bond O8-H···N17 1.77 Å; hydrogen bond O21-H···O8 1.85 Å | 5.06 |
| 3 | C1-O2-C3-N4 0°; N5-C6-C7-O8 119°; C6-C7-O8-H26 -73°; C6-C7-C9-S10 41°; C7-C9-S10-C11 91°; hydrogen bond O21-H···O8 1.98 Å | 9.72 |
| 4 | C1-O2-C3-N4 3°; N5-C6-C7-O8 129°; C6-C7-O8-H26 -72°; C6-C7-C9-S10 32°; C7-C9-S10-C11 78°; hydrogen bond N17-H···N5 2.16 Å | 10.71 |